# Calculated enthalpies of isomers of C7H9ClO2 (isolated molecules, 298.15 K, ±0.2 kcal/mol)

isomer,enthalpy above the lowest of these (kcal/mol)
C=C/C=C(/OC)C(=O)CCl,0.0
C=C/C=C(\OC)C(=O)CCl,1.0